**Electron affinities of radicals (calculated, gas phase, 298.15 K, machine-learned potential, ±2 kJ/mol)**

| radical | anion | electron affinity (kJ/mol) |
| --- | --- | --- |
| [CH2]S(=O)(=O)CC(CO)C(=O)NCCN | [CH2-]S(=O)(=O)CC(CO)C(=O)NCCN | 265.3 |
| CS(=O)(=O)[CH]C(CO)C(=O)NCCN | CS(=O)(=O)[CH-]C(CO)C(=O)NCCN | 249.9 |
| CS(=O)(=O)C[C](CO)C(=O)NCCN | CS(=O)(=O)C[C-](CO)C(=O)NCCN | 241.5 |
| CS(=O)(=O)CC(C[O])C(=O)NCCN | CS(=O)(=O)CC(C[O-])C(=O)NCCN | 329.3 |
| CS(=O)(=O)CC(CO)C(=O)[N]CCN | CS(=O)(=O)CC(CO)C(=O)[N-]CCN | 337.2 |
| [CH2]S(=O)(=O)CCC(=O)NCS | [CH2-]S(=O)(=O)CCC(=O)NCS | 272.2 |
| CS(=O)(=O)[CH]CC(=O)NCS | CS(=O)(=O)[CH-]CC(=O)NCS | 253.3 |
| CS(=O)(=O)C[CH]C(=O)NCS | CS(=O)(=O)C[CH-]C(=O)NCS | 251.6 |
| CS(=O)(=O)CCC(=O)[N]CS | CS(=O)(=O)CCC(=O)[N-]CS | 349.5 |
| CS(=O)(=O)CCC(=O)NC[S] | CS(=O)(=O)CCC(=O)NC[S-] | 263.4 |